Bond dissociation enthalpies of Cc1ccc2cccc([N+](=O)[O-])c2c1, calculated (isolated molecules, 298.15 K, from a machine-learned potential, ±2 kJ/mol)

bond,radicals formed,bond dissociation enthalpy (kJ/mol)
C-C,[CH3] (methyl radical) + O=[N+]([O-])c1cccc2cc[c]cc12,436.1
C-H,[CH2]c1ccc2cccc([N+](=O)[O-])c2c1 + [H] (hydrogen atom),372.3
C-H,Cc1[c]cc2cccc([N+](=O)[O-])c2c1 + [H] (hydrogen atom),472.3
C-H,Cc1c[c]c2cccc([N+](=O)[O-])c2c1 + [H] (hydrogen atom),473.9
C-H,Cc1ccc2[c]ccc([N+](=O)[O-])c2c1 + [H] (hydrogen atom),474.7
C-H,Cc1ccc2c[c]cc([N+](=O)[O-])c2c1 + [H] (hydrogen atom),476.2
C-H,Cc1ccc2cc[c]c([N+](=O)[O-])c2c1 + [H] (hydrogen atom),481.7
C-H,Cc1[c]c2c([N+](=O)[O-])cccc2cc1 + [H] (hydrogen atom),469.8
C-N,Cc1ccc2ccc[c]c2c1 + O=[N+][O-],295.8